Distorted molecules: calculated positions (Å), relaxed positions (Å), forces (eV/Å, ±0.009) and work on the way back, half of force times distance (eV); atoms in the order of the SMILES, hydrogens last

**C[C@](N)(S)C#N**

12
positions, relaxed positions, forces, work
C 0.850 0.301 -0.931 0.850 0.301 -0.931 0.019 0.017 0.003 0.000
C -0.269 -0.009 0.053 -0.269 -0.009 0.053 0.060 -0.018 -0.045 0.000
N 0.279 -0.705 1.203 0.279 -0.705 1.203 3.245 1.130 -2.870 0.000
S -1.570 -1.049 -0.700 -1.570 -1.049 -0.700 -0.010 -0.007 0.007 0.000
C -0.958 1.251 0.421 -0.958 1.251 0.421 0.000 0.003 0.012 0.000
N -1.463 2.240 0.747 -1.463 2.240 0.747 0.003 -0.001 -0.003 0.000
H 0.460 0.819 -1.802 0.460 0.819 -1.802 0.001 0.004 -0.016 0.000
H 1.602 0.930 -0.451 1.602 0.930 -0.451 -0.018 -0.013 -0.006 0.000
H 1.314 -0.634 -1.237 1.314 -0.634 -1.237 -0.006 0.004 0.003 0.000
H 0.964 -0.120 1.669 0.964 -0.120 1.669 0.043 -0.032 -0.084 0.000
H -0.394 -0.904 1.814 -0.453 -0.920 1.868 -3.339 -1.088 3.004 0.188
H -0.754 -2.101 -0.841 -0.754 -2.101 -0.841 0.003 0.001 -0.007 0.000

Sum of the work: 0.188 eV. Energy above the relaxed shape: 0.171 eV

**CC(=O)CCN(C)C(=O)CN**

25
positions, relaxed positions, forces, work
C 0.462 1.153 3.270 0.524 1.226 3.284 5.255 -2.705 0.127 0.065
C -0.463 0.253 2.426 -0.264 0.324 2.371 2.776 3.408 -1.043 0.426
O -0.309 -0.905 2.562 -0.297 -0.878 2.534 -1.134 -2.779 -0.085 -0.043
C -1.101 0.991 1.118 -1.011 1.002 1.248 7.670 11.562 16.629 1.490
C -1.585 0.237 0.329 -1.550 0.039 0.205 -7.045 -17.974 -12.399 2.425
N -0.409 -0.760 -0.402 -0.490 -0.603 -0.561 0.394 8.796 -3.284 0.936
C -0.434 -2.180 -0.539 -0.334 -2.043 -0.438 12.932 5.008 10.525 1.521
C 0.102 0.200 -1.490 0.120 0.138 -1.517 -0.206 -4.831 0.653 0.139
O -0.209 1.339 -1.643 -0.131 1.329 -1.662 -0.519 1.406 0.542 -0.032
C 1.066 -0.469 -2.452 1.152 -0.554 -2.409 2.060 -4.709 0.973 0.310
N 1.763 0.278 -3.457 1.741 0.310 -3.410 -6.801 -3.151 -3.859 -0.066
H 1.395 1.513 2.658 1.380 1.622 2.736 -2.003 -0.585 0.226 -0.008
H 1.176 0.615 4.127 0.873 0.672 4.150 -2.430 0.380 -2.088 0.355
H 0.205 1.979 3.780 -0.079 2.078 3.595 -1.943 3.004 1.285 0.306
H -0.276 1.637 0.721 -0.368 1.742 0.771 -0.922 -0.113 0.595 0.051
H -1.874 1.594 1.766 -1.835 1.563 1.700 1.060 -0.254 -1.760 0.083
H -2.175 -0.734 0.582 -2.127 -0.747 0.688 0.492 1.774 1.165 0.062
H -2.264 0.623 -0.337 -2.198 0.586 -0.479 -0.833 1.059 -2.505 0.131
H -0.407 -2.243 0.585 -0.434 -2.311 0.610 -0.955 -2.162 -0.968 0.074
H -1.073 -2.445 -1.059 -1.087 -2.579 -1.021 -10.789 -5.361 -8.295 0.277
H 0.638 -2.512 -0.823 0.649 -2.352 -0.774 -1.925 0.364 0.132 0.022
H 1.886 -1.012 -1.842 1.947 -0.962 -1.781 -1.136 0.986 -0.352 -0.021
H 0.646 -1.501 -2.937 0.685 -1.407 -2.904 0.277 2.730 0.865 0.148
H 0.904 0.808 -3.853 1.003 0.684 -3.992 1.910 -0.938 -0.197 0.166
H 2.203 0.998 -3.136 2.130 1.122 -2.946 3.814 5.085 3.115 0.472

Sum of the work: 9.287 eV. Energy above the relaxed shape: 8.702 eV